Conformers (computed, isolated molecules, atoms numbered as in the SMILES, hydrogens last, from a machine-learned potential, ±0.4 kJ/mol)

**CC[C@H]([C@@H]1C[C@H](S)[C@H]2CCCC[C@H]21)[N@]1[C@@H](NC)[C@H]1NO**

conformer: shape | energy above the lowest (kJ/mol)
- 1: C1-C2-C3-C4 -173°; C2-C3-C4-C5 -61°; C5-C6-S7-H31 -14°; C2-C3-N14-C15 -79°; N14-C15-N16-C17 157°; C6 on C8 equatorial; C4 on C13 axial | 0.0
- 2: C1-C2-C3-C4 67°; C2-C3-C4-C5 58°; C5-C6-S7-H31 -60°; C2-C3-N14-C15 -83°; N14-C15-N16-C17 -88°; C6 on C8 axial; C4 on C13 equatorial | 4.5
- 3: C1-C2-C3-C4 61°; C2-C3-C4-C5 179°; C5-C6-S7-H31 63°; C2-C3-N14-C15 -74°; N14-C15-N16-C17 -86°; C6 on C8 equatorial; C4 on C13 axial | 7.3
- 4: C1-C2-C3-C4 63°; C2-C3-C4-C5 180°; C5-C6-S7-H31 62°; C2-C3-N14-C15 -78°; N14-C15-N16-C17 -87° | 8.6
- 5: C1-C2-C3-C4 78°; C2-C3-C4-C5 63°; C5-C6-S7-H31 64°; C2-C3-N14-C15 -77°; N14-C15-N16-C17 154°; C6 on C8 axial; C4 on C13 equatorial | 12.2

**CS(=O)(=O)C[C@H](O)[C@@H](O)c1ccc([N+](=O)[O-])cc1**

- 1: C1-S2-C5-C6 -73°; S2-C5-C6-O7 60°; C5-C6-O7-H25 -174°; C5-C6-C8-O9 -180°; C6-C8-O9-H27 -168°; hydrogen bond O7-H···O9 2.16 Å | 0.0
- 2: C1-S2-C5-C6 -75°; S2-C5-C6-O7 -70°; C5-C6-O7-H25 53°; C5-C6-C8-O9 -67°; C6-C8-O9-H27 -173°; hydrogen bond O7-H···O4 1.97 Å | 3.2
- 3: C1-S2-C5-C6 169°; S2-C5-C6-O7 -75°; C5-C6-O7-H25 55°; C5-C6-C8-O9 -67°; C6-C8-O9-H27 -63°; hydrogen bond O7-H···O4 2.03 Å | 4.2
- 4: C1-S2-C5-C6 171°; S2-C5-C6-O7 -71°; C5-C6-O7-H25 50°; C5-C6-C8-O9 61°; C6-C8-O9-H27 57°; hydrogen bond O7-H···O4 1.97 Å | 6.2

**C[C@]1(Oc2nncc(S)n2)C[C@](S)(C(=O)O)NC[C@H]1NN**

- 1: C1-C2-O3-C4 -65°; C2-O3-C4-N5 -1°; C7-C8-S9-H26 -179°; C11-C12-S13-H29 -56°; C11-C12-C14-O15 -141°; C1 on C2 equatorial; O3 on C2 axial; S13 on C12 axial; C14 on C12 equatorial; N20 on C19 equatorial | 0.0
- 2: C1-C2-O3-C4 -57°; C2-O3-C4-N5 -7°; C7-C8-S9-H26 180°; C11-C12-S13-H29 -55°; C11-C12-C14-O15 31° | 8.2
- 3: C1-C2-O3-C4 59°; C2-O3-C4-N5 17°; C7-C8-S9-H26 180°; C11-C12-S13-H29 -173°; C11-C12-C14-O15 20°; C1 on C2 axial; O3 on C2 equatorial; S13 on C12 equatorial; C14 on C12 axial; N20 on C19 axial; hydrogen bond N21-H···N17 2.18 Å | 13.9
- 4: C1-C2-O3-C4 71°; C2-O3-C4-N5 173°; C7-C8-S9-H26 178°; C11-C12-S13-H29 -173°; C11-C12-C14-O15 -159° | 17.5
- 5: C1-C2-O3-C4 -158°; C2-O3-C4-N5 -118°; C7-C8-S9-H26 180°; C11-C12-S13-H29 -71°; C11-C12-C14-O15 39°; C1 on C2 axial; O3 on C2 equatorial; S13 on C12 equatorial; C14 on C12 axial; N20 on C19 axial; hydrogen bond N20-H···N5 2.25 Å; hydrogen bond N21-H···N17 2.29 Å | 19.6